Calculated positions (Å) and forces (eV/Å, ±0.009), distorted molecules. Atoms in the order of the SMILES, hydrogens last

## N#Cc1ccc(/C=N\OC(=O)CO)cc1

Energy above the relaxed shape: 1.077 eV

atom x y z Fx Fy Fz
N1 -4.629 -0.311 -3.881 -0.031 -0.005 -0.009
C2 -3.637 -0.237 -3.289 0.044 0.013 -0.013
C3 -2.407 -0.144 -2.556 0.534 0.076 -0.883
C4 -1.200 -0.002 -3.242 -1.306 -0.108 -0.506
C5 -0.020 0.084 -2.523 0.646 0.394 -9.086
C6 -0.016 0.040 -1.291 -0.114 -0.527 14.230
C7 1.309 0.135 -0.500 -0.418 0.023 -1.763
N8 1.717 0.140 0.713 -0.507 -0.034 -0.371
O9 0.653 0.025 1.631 -0.030 -0.015 0.180
C10 1.085 0.018 2.922 -0.035 0.004 -0.018
O11 0.263 -0.080 3.788 0.004 0.000 0.011
C12 2.564 0.135 3.199 0.007 -0.012 0.004
O13 2.787 0.112 4.580 -0.003 -0.004 0.016
C14 -1.235 -0.109 -0.447 0.279 0.131 -2.681
C15 -2.419 -0.197 -1.163 0.311 -0.013 1.137
H16 -1.193 0.038 -4.320 -0.045 -0.006 0.003
H17 0.916 0.193 -3.054 0.007 0.008 -0.199
H18 2.142 0.227 -1.187 0.270 0.020 0.100
H19 2.934 1.060 2.757 0.000 0.008 -0.007
H20 3.082 -0.688 2.703 -0.006 0.005 0.005
H21 1.923 0.024 5.001 0.014 0.001 -0.013
H22 -1.264 -0.150 0.628 0.419 0.041 -0.103
H23 -3.358 -0.308 -0.641 -0.041 -0.001 -0.033

## [SiH3]C1CCC1

Energy above the relaxed shape: 6.094 eV

atom x y z Fx Fy Fz
Si1 0.065 -1.632 -1.363 -1.707 -1.205 3.093
C2 -0.250 0.026 -0.562 3.364 2.638 -7.259
C3 -0.962 0.288 0.598 -2.589 -1.993 7.432
C4 0.117 1.386 1.056 0.440 -7.031 4.824
C5 1.106 0.722 -0.033 -16.184 -15.696 11.932
H6 0.955 -1.762 -2.429 1.196 0.240 -1.249
H7 -1.243 -2.211 -1.752 0.086 -0.019 -0.170
H8 0.531 -2.514 -0.131 -0.219 0.748 -1.234
H9 -0.614 0.844 -1.371 0.709 -1.860 1.146
H10 -0.901 -0.792 1.301 0.071 3.026 -1.337
H11 -2.094 0.506 0.699 1.883 -0.082 -0.808
H12 -0.240 2.236 0.812 -2.131 6.195 -1.745
H13 0.242 1.419 2.456 0.232 -0.130 -4.399
H14 1.661 0.144 0.677 0.497 -1.428 -0.323
H15 1.602 1.288 -0.302 14.352 16.597 -9.904